# Acidities of C#CN1CC([N+](=O)[O-])CC1=O (computed, isolated molecules, 298.15 K, from a machine-learned potential, ±0.5 kcal/mol)

| ion formed | atom | deprotonation enthalpy (kcal/mol) |
| --- | --- | --- |
| C#CN1C[C-]([N+](=O)[O-])CC1=O | C | 338.5 |
| C#CN1CC([N+](=O)[O-])[CH-]C1=O | C | 344.9 |
| [C-]#CN1CC([N+](=O)[O-])CC1=O | C | 363.9 |